## Geometry of O=[N+]([O-])[C@@]12C[C@H](OC(F)(F)F)CN[C@@]13CCNC[C@H]3[C@H]2F, C11H15F4N3O3 (calculated, isolated molecules, Å, at the energy minimum)

Rotational constants (GHz): 0.616, 0.188, 0.172

36
O=[N+]([O-])[C@@]12C[C@H](OC(F)(F)F)CN[C@@]13CCNC[C@H]3[C@H]2F
O -0.599 -1.543 -2.191
N 0.565 -1.323 -1.884
O 1.544 -1.709 -2.497
C 0.817 -0.443 -0.702
C 0.915 0.981 -1.219
C -0.460 1.534 -1.586
O -0.307 2.974 -1.484
C -0.925 3.688 -2.432
F -0.426 3.457 -3.651
F -2.237 3.426 -2.505
F -0.771 4.970 -2.156
C -1.555 1.049 -0.622
N -1.038 0.638 0.676
C -0.142 -0.499 0.534
C -0.903 -1.813 0.708
C -0.969 -2.176 2.181
N 0.391 -2.429 2.642
C 1.159 -1.198 2.728
C 1.140 -0.436 1.412
C 1.984 -0.882 0.201
F 2.171 -2.240 0.169
H 1.312 1.606 -0.418
H 1.608 1.047 -2.056
H -0.720 1.284 -2.614
H -2.058 0.193 -1.070
H -2.290 1.840 -0.493
H -0.556 1.415 1.110
H -1.898 -1.701 0.280
H -0.398 -2.628 0.191
H -1.553 -3.085 2.311
H -1.466 -1.370 2.742
H 0.380 -2.878 3.547
H 0.760 -0.521 3.498
H 2.189 -1.435 2.997
H 1.387 0.608 1.614
H 2.947 -0.402 0.037